Conformers, calculated (isolated molecules, atoms numbered as in the SMILES, hydrogens last, ±0.1 kcal/mol)

C=CCCC(=O)[C@@H](O)C(=O)OC

conformer	shape	energy above the lowest (kcal/mol)
1	C1-C2-C3-C4 111°; C2-C3-C4-C5 63°; C3-C4-C5-O6 26°; C4-C5-C7-O8 -44°; C5-C7-O8-H21 121°; hydrogen bond O8-H···O10 2.03 Å	0.00
2	C1-C2-C3-C4 -108°; C2-C3-C4-C5 70°; C3-C4-C5-O6 39°; C4-C5-C7-O8 -40°; C5-C7-O8-H21 113°; hydrogen bond O8-H···O10 2.04 Å	0.02
3	C1-C2-C3-C4 -5°; C2-C3-C4-C5 -61°; C3-C4-C5-O6 135°; C4-C5-C7-O8 174°; C5-C7-O8-H21 11°; hydrogen bond O8-H···O6 1.97 Å	0.22
4	C1-C2-C3-C4 2°; C2-C3-C4-C5 -180°; C3-C4-C5-O6 -6°; C4-C5-C7-O8 169°; C5-C7-O8-H21 14°; hydrogen bond O8-H···O6 1.99 Å	0.24
5	C1-C2-C3-C4 -119°; C2-C3-C4-C5 -179°; C3-C4-C5-O6 7°; C4-C5-C7-O8 -37°; C5-C7-O8-H21 120°; hydrogen bond O8-H···O10 2.03 Å	0.41

N#Cc1ccc(CO[SiH2]B(O)O)cc1

conformer	shape	energy above the lowest (kcal/mol)
1	C5-C6-C7-O8 -119°; C6-C7-O8-Si9 66°; C7-O8-Si9-B10 169°; O8-Si9-B10-O11 -1°; Si9-B10-O11-H21 0°	0.00
2	C5-C6-C7-O8 73°; C6-C7-O8-Si9 73°; C7-O8-Si9-B10 -89°; O8-Si9-B10-O11 -175°; Si9-B10-O11-H21 179°	0.49
3	C5-C6-C7-O8 -60°; C6-C7-O8-Si9 -64°; C7-O8-Si9-B10 -168°; O8-Si9-B10-O11 -178°; Si9-B10-O11-H21 1°	2.26
4	C5-C6-C7-O8 -56°; C6-C7-O8-Si9 -84°; C7-O8-Si9-B10 84°; O8-Si9-B10-O11 171°; Si9-B10-O11-H21 -2°	3.17
5	C5-C6-C7-O8 24°; C6-C7-O8-Si9 106°; C7-O8-Si9-B10 -55°; O8-Si9-B10-O11 164°; Si9-B10-O11-H21 -2°	3.32

CN(C)/C=N\OC(=O)CCO

conformer	shape	energy above the lowest (kcal/mol)
1	C1-N2-C4-N5 -11°; C4-N5-O6-C7 176°; N5-O6-C7-O8 179°; O6-C7-C9-C10 177°; C7-C9-C10-O11 62°; hydrogen bond O11-H···O8 2.13 Å	0.00
2	C1-N2-C4-N5 -165°; C4-N5-O6-C7 172°; N5-O6-C7-O8 -1°; O6-C7-C9-C10 -173°; C7-C9-C10-O11 -63°; hydrogen bond O11-H···O8 2.14 Å	1.29
3	C1-N2-C4-N5 -11°; C4-N5-O6-C7 164°; N5-O6-C7-O8 -7°; O6-C7-C9-C10 168°; C7-C9-C10-O11 63°; hydrogen bond O11-H···O8 2.11 Å	1.35
4	C1-N2-C4-N5 -169°; C4-N5-O6-C7 168°; N5-O6-C7-O8 175°; O6-C7-C9-C10 85°; C7-C9-C10-O11 -83°; hydrogen bond O11-H···N5 1.91 Å	2.42

Cc1nncc2c1[C@@H](O)C[C@@H]2S(C)(=O)=O

conformer	shape	energy above the lowest (kcal/mol)
1	C7-C8-O9-H21 -164°; C10-C11-S12-C13 -172°	0.00
2	C7-C8-O9-H21 -160°; C10-C11-S12-C13 73°	1.01
3	C7-C8-O9-H21 59°; C10-C11-S12-C13 -63°	1.03
4	C7-C8-O9-H21 -176°; C10-C11-S12-C13 -68°	1.38
5	C7-C8-O9-H21 -60°; C10-C11-S12-C13 65°	1.39

Cc1nncc2c1[C@@H](O)C[C@H]2S(C)(=O)=O

conformer	shape	energy above the lowest (kcal/mol)
1	C7-C8-O9-H21 64°; C10-C11-S12-C13 174°; hydrogen bond O9-H···O14 1.95 Å	0.00
2	C7-C8-O9-H21 62°; C10-C11-S12-C13 -70°; hydrogen bond O9-H···O15 1.98 Å	0.51
3	C7-C8-O9-H21 -168°; C10-C11-S12-C13 68°	2.99
4	C7-C8-O9-H21 -168°; C10-C11-S12-C13 68°	4.55

COc1cocc1N(C)C

conformer	shape	energy above the lowest (kcal/mol)
1	C1-O2-C3-C4 0°; C6-C7-N8-C9 -129°	0.00
2	C1-O2-C3-C4 114°; C6-C7-N8-C9 126°	1.19